# Vibrations, calculated (isolated molecules, harmonic)

## CC(=O)[C@@H]1C=CCC[C@@H]1Cl, C8H11ClO

Vibrational wavenumbers, cm⁻¹: 62, 93, 133, 149, 178, 224, 304, 329, 388, 404, 500, 532, 573, 637, 650, 692, 784, 839, 876, 924, 942, 987, 992, 999, 1029, 1060, 1100, 1111, 1186, 1200, 1205, 1250, 1275, 1313, 1329, 1345, 1380, 1391, 1396, 1433, 1476, 1479, 1490, 1490, 1707, 1778, 2969, 3034, 3038, 3045, 3077, 3100, 3108, 3119, 3164, 3168, 3205
Zero-point energy: 458.4 kJ/mol
Entropy at 298.15 K (vibrations below 60 cm^-1 counted as 60): 410.1 J/(mol K)
Rotational constants (GHz): 1.686, 0.994, 0.789

## CC(=O)[C@@H]1C=CCC[C@H]1Cl, C8H11ClO

Vibrational wavenumbers, cm⁻¹: 53, 86, 116, 151, 184, 206, 288, 324, 372, 425, 496, 548, 556, 607, 705, 726, 778, 832, 878, 919, 942, 970, 994, 1005, 1037, 1058, 1087, 1134, 1168, 1198, 1202, 1258, 1272, 1292, 1354, 1355, 1382, 1394, 1395, 1430, 1475, 1478, 1485, 1494, 1702, 1769, 3027, 3036, 3048, 3053, 3078, 3109, 3121, 3139, 3160, 3165, 3181
Zero-point energy: 458.8 kJ/mol
Entropy at 298.15 K (vibrations below 60 cm^-1 counted as 60): 413.3 J/(mol K)
Rotational constants (GHz): 1.658, 0.879, 0.775

## CC(C)NC(N)=O, C4H10N2O

Vibrational wavenumbers, cm⁻¹: 72, 105, 186, 236, 274, 325, 368, 408, 436, 478, 513, 577, 659, 785, 869, 935, 939, 966, 1065, 1108, 1167, 1198, 1220, 1310, 1365, 1397, 1406, 1424, 1492, 1497, 1504, 1518, 1549, 1636, 1778, 3030, 3032, 3086, 3104, 3116, 3132, 3136, 3580, 3608, 3696
Zero-point energy: 390.5 kJ/mol
Entropy at 298.15 K (vibrations below 60 cm^-1 counted as 60): 368.9 J/(mol K)
Rotational constants (GHz): 4.941, 1.636, 1.429

## C=CN(C)c1cncnc1[C@@H](C)N1CCCC[C@@]1(C=C)C(F)F, C17H24F2N4

Vibrational wavenumbers, cm⁻¹: 39, 43, 53, 68, 75, 104, 107, 117, 133, 142, 158, 164, 180, 183, 199, 223, 242, 254, 268, 284, 308, 316, 323, 342, 364, 380, 394, 416, 448, 494, 512, 517, 555, 566, 587, 618, 632, 636, 668, 700, 707, 749, 756, 788, 811, 820, 821, 851, 882, 939, 946, 953, 970, 972, 989, 996, 1003, 1014, 1030, 1043, 1049, 1068, 1073, 1078, 1096, 1111, 1130, 1138, 1149, 1150, 1165, 1178, 1184, 1202, 1220, 1243, 1258, 1280, 1292, 1307, 1311, 1326, 1333, 1340, 1341, 1358, 1365, 1371, 1378, 1386, 1397, 1403, 1413, 1425, 1431, 1444, 1455, 1476, 1481, 1488, 1493, 1498, 1499, 1504, 1510, 1527, 1532, 1590, 1618, 1680, 1688, 3003, 3011, 3035, 3038, 3046, 3058, 3081, 3081, 3104, 3109, 3110, 3118, 3127, 3133, 3138, 3147, 3164, 3166, 3167, 3174, 3183, 3187, 3242, 3271
Zero-point energy: 1041.8 kJ/mol
Entropy at 298.15 K (vibrations below 60 cm^-1 counted as 60): 647.9 J/(mol K)
Rotational constants (GHz): 0.420, 0.196, 0.186

## C=CN(C)c1cncnc1[C@@H](C)N1CCCC[C@]1(C=C)C(F)F, C17H24F2N4

Vibrational wavenumbers, cm⁻¹: 34, 42, 49, 69, 75, 94, 101, 110, 138, 147, 161, 168, 174, 207, 223, 233, 241, 253, 261, 276, 288, 304, 320, 338, 351, 370, 412, 422, 451, 493, 509, 515, 555, 567, 596, 614, 625, 636, 670, 704, 714, 755, 759, 788, 812, 824, 825, 856, 889, 938, 946, 959, 964, 970, 997, 998, 1004, 1013, 1032, 1042, 1044, 1064, 1073, 1095, 1097, 1114, 1129, 1132, 1150, 1155, 1168, 1180, 1186, 1201, 1217, 1244, 1259, 1282, 1296, 1309, 1311, 1323, 1330, 1339, 1342, 1360, 1363, 1374, 1382, 1388, 1400, 1406, 1416, 1430, 1434, 1442, 1454, 1475, 1481, 1486, 1493, 1498, 1499, 1504, 1509, 1515, 1530, 1590, 1618, 1680, 1685, 2940, 2998, 3026, 3041, 3047, 3058, 3086, 3088, 3091, 3107, 3109, 3124, 3130, 3141, 3141, 3148, 3152, 3164, 3167, 3173, 3183, 3187, 3238, 3271
Zero-point energy: 1041.6 kJ/mol
Entropy at 298.15 K (vibrations below 60 cm^-1 counted as 60): 648.5 J/(mol K)
Rotational constants (GHz): 0.403, 0.206, 0.162

## Cc1cccc(Cl)c1, C7H7Cl

Vibrational wavenumbers, cm⁻¹: 12, 177, 214, 233, 386, 419, 439, 522, 534, 695, 696, 788, 874, 890, 915, 992, 1013, 1018, 1065, 1105, 1124, 1184, 1244, 1301, 1336, 1418, 1450, 1497, 1503, 1518, 1624, 1649, 3043, 3111, 3132, 3181, 3195, 3199, 3218
Zero-point energy: 310.5 kJ/mol
Entropy at 298.15 K (vibrations below 60 cm^-1 counted as 60): 359.3 J/(mol K)
Rotational constants (GHz): 3.360, 1.198, 0.888